# Conformers of C=CC[C@@H](O)CSC, calculated (isolated molecules, atoms numbered as in the SMILES, hydrogens last, machine-learned potential, ±0.4 kJ/mol)

{"conformer": "1", "shape": "C1-C2-C3-C4 119°; C2-C3-C4-O5 62°; C3-C4-O5-H15 167°; C3-C4-C6-S7 -175°; C4-C6-S7-C8 -72°", "relative_energy_kj_per_mol": 0.00}
{"conformer": "2", "shape": "C1-C2-C3-C4 119°; C2-C3-C4-O5 169°; C3-C4-O5-H15 168°; C3-C4-C6-S7 -176°; C4-C6-S7-C8 -73°", "relative_energy_kj_per_mol": 0.15}
{"conformer": "3", "shape": "C1-C2-C3-C4 -106°; C2-C3-C4-O5 63°; C3-C4-O5-H15 -44°; C3-C4-C6-S7 69°; C4-C6-S7-C8 76°", "relative_energy_kj_per_mol": 3.55}
{"conformer": "4", "shape": "C1-C2-C3-C4 120°; C2-C3-C4-O5 171°; C3-C4-O5-H15 168°; C3-C4-C6-S7 177°; C4-C6-S7-C8 157°", "relative_energy_kj_per_mol": 5.79}
{"conformer": "5", "shape": "C1-C2-C3-C4 99°; C2-C3-C4-O5 -64°; C3-C4-O5-H15 48°; C3-C4-C6-S7 57°; C4-C6-S7-C8 66°", "relative_energy_kj_per_mol": 6.66}